## Computed bonds broken and formed (gas phase, 298.15 K, bond dissociation enthalpies in kJ/mol, from a machine-learned potential, ±2 kJ/mol)

C=CC(N)C(=O)OCC#N + O → NO + C=CCC(=O)OCC#N: ΔH 171.5 kJ/mol
  broken: N-C in C=CC(N)C(=O)OCC#N 281.1, O-H in O 496.4
  formed: N-O in NO 265.9, C-H in C=CCC(=O)OCC#N 340.1